Isomers (calculated, gas phase, 298.15 K):

C3H4N2O (±0.013 eV)

isomer	enthalpy above the lowest of these (eV)
N#CCC(N)=O	0.000
N#C/C=N/CO	1.554
CC(=O)C=[N+]=[N-]	1.792
CC(C=O)=[N+]=[N-]	1.954
N#CC/C=N\O	2.274
[N-]=[N+]=CCC=O	2.476
C/[N+]([O-])=C/C#N	2.877
[N-]=[N+]=C[C@H]1CO1	3.391

C12H16S (±0.01 eV)

isomer	enthalpy above the lowest of these (eV)
CC(C)/C=C/[C@H]1C[C@H]1c1cccs1	0.000
CC(C)/C=C/[C@H]1C[C@@H]1c1cccs1	0.016
CC(C)/C=C\[C@H]1C[C@@H]1c1cccs1	0.041
CC(C)/C=C\[C@H]1C[C@H]1c1cccs1	0.059

C11H15OP (±0.01 eV)

isomer	enthalpy above the lowest of these (eV)
COc1ccc(/C=C/P(C)C)cc1	0.000
COc1ccc(/C=C\P(C)C)cc1	0.109

C6H9N3O3S (±0.02 eV)

isomer	enthalpy above the lowest of these (eV)
CNC(=O)c1cc(S(N)(=O)=O)c[nH]1	0.000
COC(=O)Sc1n[nH]c(CCO)n1	0.541
CO[C@H](C)SC(=O)c1nc(O)n[nH]1	0.785
NS(=O)(=O)c1cncc(CCO)n1	0.956
CC(=O)c1[nH]nnc1OCSCO	1.749
NS(=O)(=O)c1cnncc1CCO	1.767
CS(=O)(=O)Cc1nc[nH]c1/C=N\O	1.781
O=S(=O)(CCO)[C@H]1Cc2[nH]nnc21	3.592
NCc1scc(CNO)c1[N+](=O)[O-]	4.860
O=[N+]([O-])[C@H]1N[C@]2(/C=N/O)CC[C@@H]2S1	5.351